Bond strengths, calculated (gas phase, 298.15 K, some bonds left out, ±0.02 eV)

**NCc1c[nH]c2cc([N+](=O)[O-])ccc12**

bond: radicals formed, bond dissociation enthalpy (eV)
C-H: NCc1[c][nH]c2cc([N+](=O)[O-])ccc12 + hydrogen atom ([H]), 5.177
C-H: NCc1c[nH]c2[c]c([N+](=O)[O-])ccc12 + hydrogen atom ([H]), 5.037
C-H: NCc1c[nH]c2cc([N+](=O)[O-])[c]cc12 + hydrogen atom ([H]), 5.008
C-H: NCc1c[nH]c2cc([N+](=O)[O-])c[c]c12 + hydrogen atom ([H]), 4.933
C-C: [CH2]N + O=[N+]([O-])c1ccc2[c]c[nH]c2c1, 4.481
N-H: [NH]Cc1c[nH]c2cc([N+](=O)[O-])ccc12 + hydrogen atom ([H]), 4.379
N-H: NCC1=C[N]c2cc([N+](=O)[O-])ccc21 + hydrogen atom ([H]), 4.024
C-H: N[CH]c1c[nH]c2cc([N+](=O)[O-])ccc12 + hydrogen atom ([H]), 3.566
C-N: NCc1c[nH]c2c[c]ccc12 + O=[N+][O-], 3.283
C-N: amino radical ([NH2]) + [CH2]c1c[nH]c2cc([N+](=O)[O-])ccc12, 3.191

**NCc1ccc2c(Br)c[nH]c2c1**

C-H: NCc1c[c]c2c(Br)c[nH]c2c1 + hydrogen atom ([H]), 4.944
C-H: NCc1[c]c2[nH]cc(Br)c2cc1 + hydrogen atom ([H]), 4.934
C-H: NCc1[c]cc2c(Br)c[nH]c2c1 + hydrogen atom ([H]), 4.903
N-H: [NH]Cc1ccc2c(Br)c[nH]c2c1 + hydrogen atom ([H]), 4.321
C-C: [CH2]N + Brc1c[nH]c2c[c]ccc12, 4.153
N-H: NCc1ccc2c(c1)[N]C=C2Br + hydrogen atom ([H]), 3.856
C-Br: NCc1ccc2[c]c[nH]c2c1 + bromine atom ([Br]), 3.812
C-H: N[CH]c1ccc2c(Br)c[nH]c2c1 + hydrogen atom ([H]), 3.471
C-N: amino radical ([NH2]) + [CH2]c1ccc2c(Br)c[nH]c2c1, 3.151

**NCc1ccc2c(C(=O)O)c[nH]c2c1**

C-H: NCc1ccc2c(C(=O)O)[c][nH]c2c1 + hydrogen atom ([H]), 5.214
C-C: NCc1ccc2[c]c[nH]c2c1 + O=[C]O, 5.070
C-H: NCc1c[c]c2c(C(=O)O)c[nH]c2c1 + hydrogen atom ([H]), 4.973
C-H: NCc1[c]c2[nH]cc(C(=O)O)c2cc1 + hydrogen atom ([H]), 4.940
C-H: NCc1[c]cc2c(C(=O)O)c[nH]c2c1 + hydrogen atom ([H]), 4.893
O-H: NCc1ccc2c(C([O])=O)c[nH]c2c1 + hydrogen atom ([H]), 4.750
C-O: NCc1ccc2c([C]=O)c[nH]c2c1 + hydroxyl radical ([OH]), 4.715
N-H: [NH]Cc1ccc2c(C(=O)O)c[nH]c2c1 + hydrogen atom ([H]), 4.320
C-C: [CH2]N + O=C(O)c1c[nH]c2c[c]ccc12, 4.154
N-H: NCc1ccc2c(c1)[N]C=C2C(=O)O + hydrogen atom ([H]), 4.091
C-H: N[CH]c1ccc2c(C(=O)O)c[nH]c2c1 + hydrogen atom ([H]), 3.483
C-N: amino radical ([NH2]) + [CH2]c1ccc2c(C(=O)O)c[nH]c2c1, 3.166

**NCc1ccc2c(C3CC3)c[nH]c2c1**

C-C: NCc1ccc2[c]c[nH]c2c1 + [CH]1CC1, 5.170
C-H: NCc1ccc2c(C3CC3)[c][nH]c2c1 + hydrogen atom ([H]), 5.162
C-H: NCc1[c]c2[nH]cc(C3CC3)c2cc1 + hydrogen atom ([H]), 4.910
C-H: NCc1[c]cc2c(C3CC3)c[nH]c2c1 + hydrogen atom ([H]), 4.887
C-H: NCc1c[c]c2c(C3CC3)c[nH]c2c1 + hydrogen atom ([H]), 4.873
C-H: NCc1ccc2c(C3[CH]C3)c[nH]c2c1 + hydrogen atom ([H]), 4.711
N-H: [NH]Cc1ccc2c(C3CC3)c[nH]c2c1 + hydrogen atom ([H]), 4.341
C-H: NCc1ccc2c([C]3CC3)c[nH]c2c1 + hydrogen atom ([H]), 4.217
C-C: [CH2]N + [c]1ccc2c(C3CC3)c[nH]c2c1, 4.134
N-H: NCc1ccc2c(c1)[N]C=C2C1CC1 + hydrogen atom ([H]), 3.801
C-H: N[CH]c1ccc2c(C3CC3)c[nH]c2c1 + hydrogen atom ([H]), 3.479
C-N: amino radical ([NH2]) + [CH2]c1ccc2c(C3CC3)c[nH]c2c1, 3.140

**NCc1ccc2c(C=O)c[nH]c2c1**

C-H: NCc1ccc2c(C=O)[c][nH]c2c1 + hydrogen atom ([H]), 5.175
C-H: NCc1c[c]c2c(C=O)c[nH]c2c1 + hydrogen atom ([H]), 4.966
C-H: NCc1[c]c2[nH]cc(C=O)c2cc1 + hydrogen atom ([H]), 4.940
C-H: NCc1[c]cc2c(C=O)c[nH]c2c1 + hydrogen atom ([H]), 4.893
C-C: NCc1ccc2[c]c[nH]c2c1 + formyl radical ([CH]=O), 4.725
N-H: [NH]Cc1ccc2c(C=O)c[nH]c2c1 + hydrogen atom ([H]), 4.321
C-C: [CH2]N + O=Cc1c[nH]c2c[c]ccc12, 4.155
N-H: NCc1ccc2c(c1)[N]C=C2C=O + hydrogen atom ([H]), 4.078
C-H: NCc1ccc2c([C]=O)c[nH]c2c1 + hydrogen atom ([H]), 3.901
C-H: N[CH]c1ccc2c(C=O)c[nH]c2c1 + hydrogen atom ([H]), 3.481
C-N: amino radical ([NH2]) + [CH2]c1ccc2c(C=O)c[nH]c2c1, 3.169

**NCc1ccc2c(CN)c[nH]c2c1**

C-H: NCc1ccc2c(CN)[c][nH]c2c1 + hydrogen atom ([H]), 5.161
C-H: NCc1[c]c2[nH]cc(CN)c2cc1 + hydrogen atom ([H]), 4.916
C-H: NCc1[c]cc2c(CN)c[nH]c2c1 + hydrogen atom ([H]), 4.896
C-H: NCc1c[c]c2c(CN)c[nH]c2c1 + hydrogen atom ([H]), 4.875
C-C: NCc1ccc2[c]c[nH]c2c1 + [CH2]N, 4.444
N-H: [NH]Cc1ccc2c(CN)c[nH]c2c1 + hydrogen atom ([H]), 4.348
N-H: [NH]Cc1c[nH]c2cc(CN)ccc12 + hydrogen atom ([H]), 4.341
C-C: [CH2]N + NCc1c[nH]c2c[c]ccc12, 4.138
N-H: NCC1=C[N]c2cc(CN)ccc21 + hydrogen atom ([H]), 3.924
C-H: N[CH]c1c[nH]c2cc(CN)ccc12 + hydrogen atom ([H]), 3.560
C-H: N[CH]c1ccc2c(CN)c[nH]c2c1 + hydrogen atom ([H]), 3.477
C-N: [CH2]c1c[nH]c2cc(CN)ccc12 + amino radical ([NH2]), 3.149
C-N: amino radical ([NH2]) + [CH2]c1ccc2c(CN)c[nH]c2c1, 3.145

**NCc1ccc2c(CO)c[nH]c2c1**

C-H: NCc1ccc2c(CO)[c][nH]c2c1 + hydrogen atom ([H]), 5.163
C-H: NCc1c[c]c2c(CO)c[nH]c2c1 + hydrogen atom ([H]), 4.925
C-H: NCc1[c]c2[nH]cc(CO)c2cc1 + hydrogen atom ([H]), 4.920
C-H: NCc1[c]cc2c(CO)c[nH]c2c1 + hydrogen atom ([H]), 4.893
C-C: NCc1ccc2[c]c[nH]c2c1 + [CH2]O, 4.641
O-H: NCc1ccc2c(C[O])c[nH]c2c1 + hydrogen atom ([H]), 4.589
N-H: [NH]Cc1ccc2c(CO)c[nH]c2c1 + hydrogen atom ([H]), 4.361
C-C: [CH2]N + OCc1c[nH]c2c[c]ccc12, 4.139
N-H: NCc1ccc2c(c1)[N]C=C2CO + hydrogen atom ([H]), 3.968
C-H: NCc1ccc2c([CH]O)c[nH]c2c1 + hydrogen atom ([H]), 3.696
C-O: [CH2]c1c[nH]c2cc(CN)ccc12 + hydroxyl radical ([OH]), 3.531
C-H: N[CH]c1ccc2c(CO)c[nH]c2c1 + hydrogen atom ([H]), 3.478
C-N: amino radical ([NH2]) + [CH2]c1ccc2c(CO)c[nH]c2c1, 3.148

**NCc1ccc2c(F)c[nH]c2c1**

C-F: NCc1ccc2[c]c[nH]c2c1 + fluorine atom ([F]), 5.530
C-H: NCc1ccc2c(F)[c][nH]c2c1 + hydrogen atom ([H]), 5.235
C-H: NCc1[c]c2[nH]cc(F)c2cc1 + hydrogen atom ([H]), 4.936
C-H: NCc1c[c]c2c(F)c[nH]c2c1 + hydrogen atom ([H]), 4.936
C-H: NCc1[c]cc2c(F)c[nH]c2c1 + hydrogen atom ([H]), 4.904
N-H: [NH]Cc1ccc2c(F)c[nH]c2c1 + hydrogen atom ([H]), 4.322
C-C: [CH2]N + Fc1c[nH]c2c[c]ccc12, 4.149
N-H: NCc1ccc2c(c1)[N]C=C2F + hydrogen atom ([H]), 3.807
C-H: N[CH]c1ccc2c(F)c[nH]c2c1 + hydrogen atom ([H]), 3.465
C-N: amino radical ([NH2]) + [CH2]c1ccc2c(F)c[nH]c2c1, 3.142